## Molecules in contact (computed, gas phase, best geometry found, against the relaxed molecules far apart, from a machine-learned potential, ±0.004 eV)

{"pair": "C[C@@H](O)C(N)=O with methane, C", "interaction_energy_ev": -0.070}